# Proton affinities of c1ccc2c(c1)CN2, computed (isolated molecules, 298.15 K, ±0.5 kcal/mol)

ion formed,atom,proton affinity (kcal/mol)
c1ccc2c(c1)C[NH2+]2,N,220.0